Geometry and vibrations, calculated (isolated molecules, Å, at the energy minimum)

N#Cc1ccc(CC(=O)/N=C\C(F)F)cc1, C11H8F2N2O:

24
N#Cc1ccc(CC(=O)/N=C\C(F)F)cc1
H 3.2498 1.6752 1.7501
H 1.8568 2.0736 -0.2527
C 1.8295 1.1114 0.2401
H 1.7118 -2.3126 2.0234
C 1.7410 -1.3576 1.5198
H -3.8042 0.1446 0.0775
O -1.3178 1.7176 -0.1129
C 3.3812 -0.5805 3.1634
H 0.3224 -1.9112 0.0165
H -0.1105 -0.5845 -1.9647
F -4.5416 -1.2766 -1.1092
C -3.1767 0.3856 -2.0048
H -3.9298 0.4138 -2.7865
C 1.0070 0.1032 -0.2596
C 2.6098 0.8952 1.3651
H 0.6626 0.9688 -2.1978
C -1.1379 1.0708 -1.1127
F -2.4538 -1.2179 -0.4474
N 4.0414 -0.7765 4.0946
C -3.5215 -0.4500 -0.7892
C 2.5675 -0.3443 2.0060
C 0.1462 0.3479 -1.4624
N -2.0995 1.0313 -2.1489
C 0.9663 -1.1274 0.3923

Frequencies (harmonic, cm-1): 8, 24, 36, 56, 68, 112, 139, 151, 196, 264, 286, 328, 349, 406, 434, 448, 506, 540, 550, 554, 588, 655, 667, 703, 722, 752, 823, 850, 853, 877, 926, 952, 977, 989, 1035, 1042, 1121, 1131, 1140, 1156, 1200, 1201, 1221, 1239, 1319, 1343, 1350, 1370, 1394, 1415, 1446, 1463, 1551, 1616, 1664, 1735, 1779, 2281, 3054, 3106, 3115, 3146, 3186, 3189, 3211, 3212
Zero-point energy: 449.9 kJ/mol
Entropy at 298.15 K (vibrations below 60 cm^-1 counted as 60): 511.4 J/(mol K)
Rotational constants (GHz): 1.277, 0.237, 0.214

Oc1cccc(/C=C/c2ncnc3c2ccc2[nH]ncc23)c1, C17H12N4O:

34
Oc1cccc(/C=C/c2ncnc3c2ccc2[nH]ncc23)c1
C 1.2677 1.3474 1.4266
H 3.3411 -1.1967 5.2572
N 1.5135 -2.0641 2.8966
C -3.3268 -1.1227 -4.3011
C 2.6223 1.3953 3.3773
H -1.1297 1.4530 -2.4481
N 3.4141 1.8338 4.3836
H -0.2850 0.7514 -0.6320
H -1.1997 -2.1204 -1.0559
C 0.2889 -0.8680 0.7224
H 0.6262 -3.7550 2.1634
C -1.1178 -1.0648 -1.2850
O -2.3153 2.3962 -4.4758
C -1.7426 0.7139 -2.9434
C 1.6691 -0.7392 2.6885
C -1.8280 -0.6007 -2.4757
H 2.1667 3.1435 2.1475
C -2.6252 -1.5171 -3.1700
H 0.8062 1.8514 0.5917
C -2.4449 1.0988 -4.0744
C 0.7634 -2.6920 2.0121
H -2.8406 2.5324 -5.2670
C -3.2426 0.1851 -4.7607
C 2.0271 2.0817 2.2905
C 2.4604 0.0270 3.5858
N 3.7770 0.8402 5.2299
C -0.3869 -0.3077 -0.4505
N 0.1461 -2.1730 0.9423
C 3.2065 -0.2541 4.7574
H 3.7441 2.7639 4.5584
H -2.6926 -2.5358 -2.8143
H -3.9436 -1.8348 -4.8304
C 1.0682 -0.0639 1.5964
H -3.7873 0.4951 -5.6435

Frequencies (harmonic, cm-1): 10, 31, 46, 66, 100, 132, 159, 199, 201, 232, 252, 267, 280, 320, 334, 387, 444, 449, 461, 481, 486, 509, 534, 550, 569, 574, 591, 653, 665, 678, 695, 706, 730, 764, 786, 797, 809, 838, 872, 883, 891, 896, 897, 926, 960, 968, 982, 988, 989, 1007, 1015, 1093, 1108, 1113, 1136, 1175, 1179, 1183, 1214, 1226, 1238, 1283, 1291, 1296, 1324, 1335, 1342, 1347, 1359, 1364, 1433, 1437, 1461, 1493, 1501, 1508, 1528, 1558, 1582, 1629, 1634, 1658, 1664, 1682, 3172, 3175, 3182, 3188, 3196, 3200, 3206, 3209, 3226, 3272, 3687, 3844
Zero-point energy: 681.8 kJ/mol
Entropy at 298.15 K (vibrations below 60 cm^-1 counted as 60): 549.3 J/(mol K)
Rotational constants (GHz): 0.785, 0.112, 0.098

Oc1cccc(/C=C\c2ncnc3c2ccc2[nH]ncc23)c1, C17H12N4O:

34
Oc1cccc(/C=C\c2ncnc3c2ccc2[nH]ncc23)c1
C -3.9907 -1.0556 0.6639
H -0.5520 -4.5552 -0.6431
C -0.0804 0.1451 1.5174
C -1.4445 -1.6827 0.5555
C -0.4606 -3.5639 -0.2188
C 1.3582 0.3835 -1.5197
N 0.7965 -3.1472 0.0229
C -1.1854 0.8929 1.7996
H -4.5239 -1.8841 0.2332
H 0.8999 0.5188 1.7718
H 0.7024 3.5113 -2.6365
C -0.1804 -1.1371 0.8836
C 2.9225 -0.3827 0.2833
H 2.9500 -2.2172 1.2767
H -1.1007 1.8585 2.2769
C 0.9401 -1.9312 0.5372
O -0.1628 1.1775 -3.2099
C 2.3193 0.6705 -0.5462
H 3.4813 2.2213 0.3774
C -2.5936 -0.8981 0.8409
N -3.6980 0.8447 1.5826
H 2.4473 4.0379 -0.9454
C 0.7820 1.4091 -2.2567
H -0.3672 0.2399 -3.2298
H 1.0707 -0.6429 -1.7123
H 3.9620 -0.2255 0.5482
C -2.4459 0.3519 1.4416
N -4.6468 0.0002 1.1120
C 2.1381 3.0142 -1.1019
N -1.5805 -2.9032 -0.0116
C 2.3394 -1.5008 0.7415
H -3.9814 1.7240 1.9718
C 1.1639 2.7319 -2.0480
C 2.7214 1.9940 -0.3580

Frequencies (harmonic, cm-1): 23, 25, 42, 77, 126, 134, 159, 215, 231, 237, 261, 281, 309, 354, 392, 422, 439, 448, 470, 478, 488, 502, 535, 546, 557, 576, 588, 655, 673, 677, 702, 716, 739, 758, 766, 788, 807, 812, 856, 884, 890, 893, 904, 918, 962, 975, 984, 987, 991, 994, 1015, 1094, 1098, 1110, 1136, 1162, 1175, 1181, 1204, 1217, 1237, 1258, 1289, 1293, 1299, 1327, 1348, 1352, 1359, 1414, 1431, 1450, 1459, 1488, 1495, 1499, 1537, 1559, 1584, 1629, 1643, 1654, 1658, 1682, 3153, 3168, 3178, 3181, 3186, 3197, 3199, 3213, 3219, 3271, 3687, 3836
Zero-point energy: 682.3 kJ/mol
Entropy at 298.15 K (vibrations below 60 cm^-1 counted as 60): 537.4 J/(mol K)
Rotational constants (GHz): 0.417, 0.247, 0.199

NC[C@H](S)C[SiH3], C3H11NSSi:

17
NC[C@H](S)C[SiH3]
H -0.2410 -0.5882 -3.6815
H 0.0725 0.1621 3.0336
C -0.2107 -0.0742 0.3384
Si 0.0232 -1.1256 -2.3299
H -0.6601 1.0545 -1.4287
H -1.0725 -2.0457 -1.9634
H -0.8043 1.9095 0.8684
H 1.2954 -1.8671 -2.3700
H -1.2085 -0.5166 0.4117
H 2.0243 -0.8118 0.6018
N -0.4900 0.9160 2.6587
H 1.0510 0.7923 -1.1745
H -1.4564 0.6271 2.7385
S 0.8730 -1.4223 0.9142
C 0.0726 0.3058 -1.1124
C -0.1410 1.1397 1.2691
H 0.8728 1.5447 1.2262

Frequencies (harmonic, cm-1): 76, 119, 152, 172, 217, 248, 293, 313, 383, 458, 533, 614, 656, 756, 820, 854, 875, 946, 956, 961, 975, 1042, 1058, 1106, 1158, 1197, 1233, 1317, 1321, 1383, 1397, 1452, 1490, 1669, 2241, 2249, 2269, 2684, 3015, 3027, 3036, 3064, 3078, 3494, 3580
Zero-point energy: 358.5 kJ/mol
Entropy at 298.15 K (vibrations below 60 cm^-1 counted as 60): 386.9 J/(mol K)
Rotational constants (GHz): 3.815, 1.229, 0.994